Bond lengths and angles of N#Cc1ccc(C/C=C/c2cccs2)cc1 (calculated, isolated molecules, atoms numbered as in the SMILES, hydrogens last)

bond	length (Å)
N1#C2	1.158
C2-C3	1.434
C3:C4	1.396
C4:C5	1.387
C5:C6	1.395
C6-C7	1.502
C7-C8	1.505
C8=C9	1.338
C9-C10	1.453
C10:C11	1.373
C11:C12	1.420
C12:C13	1.365
C13:S14	1.714
C6:C15	1.395
C15:C16	1.387
C16:C3	1.396
S14:C10	1.725

angle	value (degrees)
N1-C2-C3	180.0
C2-C3-C4	120.0
C2-C3-C16	119.9
C4-C3-C16	120.1
C3-C4-C5	119.6
C4-C5-C6	120.9
C5-C6-C7	120.6
C5-C6-C15	118.8
C7-C6-C15	120.6
C6-C7-C8	114.1
C7-C8-C9	125.4
C8-C9-C10	125.7
C9-C10-C11	126.2
C9-C10-S14	123.3